Calculated conformers (isolated molecules, atoms numbered as in the SMILES, hydrogens last, ±0.1 kcal/mol)

CP(C)(=O)c1cccc(C(N)=O)c1:

conformer: shape | relative energy (kcal/mol)
- 1: C1-P2-C5-C6 -58°; C8-C9-C10-N11 -171°; C9-C10-N11-H23 176° | 0.00
- 2: C1-P2-C5-C6 124°; C8-C9-C10-N11 17°; C9-C10-N11-H23 173° | 0.26
- 3: C1-P2-C5-C6 120°; C8-C9-C10-N11 158°; C9-C10-N11-H23 -25° | 1.16
- 4: C1-P2-C5-C6 49°; C8-C9-C10-N11 -25°; C9-C10-N11-H23 -172° | 2.17

CP(C)(=O)c1cccc(C2CCC2)c1:

- 1: C1-P2-C5-C6 55°; C8-C9-C10-C11 127° | 0.00
- 2: C1-P2-C5-C6 -55°; C8-C9-C10-C11 -53° | 0.28
- 3: C1-P2-C5-C6 -55°; C8-C9-C10-C11 37° | 0.34
- 4: C1-P2-C5-C6 -124°; C8-C9-C10-C11 -52° | 0.36
- 5: C1-P2-C5-C6 125°; C8-C9-C10-C11 127° | 0.40

CP(C)(=O)c1cccc(C=O)c1:

- 1: C1-P2-C5-C6 126°; C8-C9-C10-O11 180° | 0.00
- 2: C1-P2-C5-C6 -55°; C8-C9-C10-O11 0° | 0.34
- 3: C1-P2-C5-C6 -56°; C8-C9-C10-O11 180° | 1.54

CP(C)(=O)c1cccc(CC#N)c1:

- 1: C1-P2-C5-C6 -126°; C8-C9-C10-C11 -177° | 0.00
- 2: C1-P2-C5-C6 53°; C8-C9-C10-C11 3° | 0.08
- 3: C1-P2-C5-C6 -121°; C8-C9-C10-C11 91° | 1.28

CP(C)(=O)c1cccc(CC(=O)O)c1:

- 1: C1-P2-C5-C6 124°; C8-C9-C10-C11 110°; C9-C10-C11-O12 85°; C10-C11-O13-H26 176° | 0.00
- 2: C1-P2-C5-C6 -128°; C8-C9-C10-C11 -119°; C9-C10-C11-O12 -33°; C10-C11-O13-H26 177° | 0.17
- 3: C1-P2-C5-C6 123°; C8-C9-C10-C11 -86°; C9-C10-C11-O12 96°; C10-C11-O13-H26 177° | 0.35
- 4: C1-P2-C5-C6 56°; C8-C9-C10-C11 80°; C9-C10-C11-O12 -92°; C10-C11-O13-H26 -177° | 0.35
- 5: C1-P2-C5-C6 53°; C8-C9-C10-C11 82°; C9-C10-C11-O12 -7°; C10-C11-O13-H26 179° | 0.40

CP(C)(=O)c1cccc(Cc2ccccc2)c1:

- 1: C1-P2-C5-C6 122°; C8-C9-C10-C11 -170°; C9-C10-C11-C12 83° | 0.00
- 2: C1-P2-C5-C6 127°; C8-C9-C10-C11 135°; C9-C10-C11-C12 -61° | 0.10
- 3: C1-P2-C5-C6 124°; C8-C9-C10-C11 -116°; C9-C10-C11-C12 -120° | 0.30
- 4: C1-P2-C5-C6 -53°; C8-C9-C10-C11 61°; C9-C10-C11-C12 58° | 0.38
- 5: C1-P2-C5-C6 -58°; C8-C9-C10-C11 -44°; C9-C10-C11-C12 118° | 0.42